Calculated positions (nm), relaxed molecules. Atoms in the order of the SMILES, hydrogens last

| atom | x (nm) | y (nm) | z (nm) |
| --- | --- | --- | --- |
| F1 | -0.2020 | 0.0607 | 0.3911 |
| C2 | -0.2052 | 0.0817 | 0.2569 |
| F3 | -0.2938 | -0.0071 | 0.2044 |
| C4 | -0.0690 | 0.0625 | 0.1969 |
| C5 | 0.0446 | 0.0926 | 0.2716 |
| C6 | 0.1699 | 0.0786 | 0.2135 |
| C7 | 0.1814 | 0.0354 | 0.0818 |
| C8 | 0.0684 | 0.0054 | 0.0058 |
| C9 | 0.0813 | -0.0412 | -0.1358 |
| C10 | 0.0121 | -0.1722 | -0.1813 |
| C11 | -0.0133 | -0.1058 | -0.3182 |
| C12 | 0.0032 | 0.0310 | -0.2486 |
| C13 | -0.0571 | 0.0197 | 0.0652 |
| H14 | -0.2460 | 0.1815 | 0.2407 |
| H15 | 0.0348 | 0.1251 | 0.3742 |
| H16 | 0.2587 | 0.1009 | 0.2710 |
| H17 | 0.2794 | 0.0245 | 0.0372 |
| H18 | 0.1869 | -0.0456 | -0.1629 |
| H19 | -0.0812 | -0.1869 | -0.1269 |
| H20 | 0.0704 | -0.2640 | -0.1775 |
| H21 | 0.0690 | -0.1250 | -0.3870 |
| H22 | -0.1074 | -0.1265 | -0.3685 |
| H23 | 0.0540 | 0.1112 | -0.3018 |
| H24 | -0.0924 | 0.0677 | -0.2113 |
| H25 | -0.1466 | -0.0039 | 0.0092 |

Bonds of each atom but hydrogen, with their lengths:
F1: C2 0.1359
C2: F1 0.1359, F3 0.1360, C4 0.1501, H14 0.1090
F3: C2 0.1360
C4: C2 0.1501, C5 0.1393, C13 0.1390
C5: C4 0.1393, C6 0.1388, H15 0.1081
C6: C5 0.1388, C7 0.1391, H16 0.1081
C7: C6 0.1391, C8 0.1394, H17 0.1082
C8: C7 0.1394, C9 0.1496, C13 0.1396
C9: C8 0.1496, C10 0.1550, C12 0.1550, H18 0.1091
C10: C9 0.1550, C11 0.1543, H19 0.1090, H20 0.1088
C11: C10 0.1543, C12 0.1544, H21 0.1090, H22 0.1087
C12: C9 0.1550, C11 0.1544, H23 0.1088, H24 0.1090
C13: C4 0.1390, C8 0.1396, H25 0.1082

Aromatic bonds: C4:C5, C4:C13, C5:C6, C6:C7, C7:C8, C8:C13

SMILES: FC(F)c1cccc(C2CCC2)c1


| atom | x (nm) | y (nm) | z (nm) |
| --- | --- | --- | --- |
| C1 | -0.1406 | 0.1110 | 0.3008 |
| C2 | -0.0613 | -0.0169 | 0.3013 |
| O3 | 0.0158 | -0.0446 | 0.3902 |
| C4 | -0.0819 | -0.1120 | 0.1841 |
| C5 | -0.0689 | -0.0433 | 0.0518 |
| C6 | 0.0315 | -0.0635 | -0.0340 |
| P7 | 0.0350 | 0.0308 | -0.1864 |
| C8 | 0.0410 | -0.0923 | -0.3176 |
| C9 | 0.1980 | 0.1073 | -0.1887 |
| O10 | -0.0772 | 0.1261 | -0.1976 |
| H11 | -0.1287 | 0.1617 | 0.3960 |
| H12 | -0.2460 | 0.0909 | 0.2815 |
| H13 | -0.1051 | 0.1756 | 0.2205 |
| H14 | -0.0102 | -0.1932 | 0.1944 |
| H15 | -0.1829 | -0.1530 | 0.1937 |
| H16 | -0.1445 | 0.0296 | 0.0241 |
| H17 | 0.1103 | -0.1348 | -0.0119 |
| H18 | 0.1227 | -0.1628 | -0.3021 |
| H19 | 0.0545 | -0.0417 | -0.4130 |
| H20 | -0.0535 | -0.1463 | -0.3192 |
| H21 | 0.2035 | 0.1803 | -0.1082 |
| H22 | 0.2766 | 0.0330 | -0.1756 |
| H23 | 0.2119 | 0.1583 | -0.2839 |

Bonds of each atom but hydrogen, with their lengths:
C1: C2 0.1505, H11 0.1085, H12 0.1090, H13 0.1090
C2: C1 0.1505, O3 0.1209, C4 0.1523
O3: C2 0.1209
C4: C2 0.1523, C5 0.1496, H14 0.1088, H15 0.1094
C5: C4 0.1496, C6 0.1336, H16 0.1086
C6: C5 0.1336, P7 0.1792, H17 0.1085
P7: C6 0.1792, C8 0.1800, C9 0.1801, O10 0.1476
C8: P7 0.1800, H18 0.1090, H19 0.1088, H20 0.1089
C9: P7 0.1801, H21 0.1088, H22 0.1089, H23 0.1089
O10: P7 0.1476

Double bonds: C2=O3, C5=C6, P7=O10

SMILES: CC(=O)C/C=C/P(C)(C)=O